## Heats of reaction, calculated (isolated molecules, 298.15 K, machine-learned potential, ±3 kJ/mol)

| reaction | type | heat of reaction (kJ/mol) | ΔG (kJ/mol) |
| --- | --- | --- | --- |
| NNc1cn[nH]n1 + ClCl (chlorine) ⇌ NNc1n[nH]nc1Cl + Cl (hydrogen chloride) | chlorination of the aromatic ring | -111.1 | -109.5 |
| NNc1cn[nH]n1 + O[N+](=O)[O-] (nitric acid) ⇌ NNc1n[nH]nc1[N+](=O)[O-] + O (water) | nitration of the aromatic ring with nitric acid | -112.4 | -105.8 |